**Computed bond lengths and angles (gas phase, atoms numbered as in the SMILES, hydrogens last)**

**C/C(=C\C=O)OC(F)(F)F**

bond	length (Å)
C1-C2	1.489
C2=C3	1.340
C3-C4	1.463
C4=O5	1.212
C2-O6	1.384
O6-C7	1.356
C7-F8	1.329
C7-F9	1.318
C7-F10	1.329
C1-H11	1.083
C1-H12	1.089
C1-H13	1.089
C3-H14	1.078
C4-H15	1.100

angle	value (degrees)
C1-C2-C3	128.4
C1-C2-O6	107.4
C3-C2-O6	124.2
C2-C3-C4	123.1
C3-C4-O5	122.3
C2-O6-C7	121.5
O6-C7-F8	112.4
O6-C7-F9	106.9
O6-C7-F10	112.4
F8-C7-F9	108.5
F8-C7-F10	107.9
F9-C7-F10	108.5

**COc1nnc(C)nc1NC(=O)c1cn[nH]n1**

bond	length (Å)
C1-O2	1.432
O2-C3	1.343
C3:N4	1.297
N4:N5	1.358
N5:C6	1.316
C6-C7	1.493
C6:N8	1.360
N8:C9	1.302
C9-N10	1.377
N10-C11	1.384
C11=O12	1.206
C11-C13	1.482
C13:C14	1.401
C14:N15	1.330
N15:N16	1.325
N16:N17	1.316
C9:C3	1.427
N17:C13	1.335
C1-H18	1.087
C1-H19	1.084
C1-H20	1.087
C7-H21	1.088
C7-H22	1.085
C7-H23	1.089
N10-H24	1.010
C14-H25	1.074
N16-H26	1.004

angle	value (degrees)
C1-O2-C3	115.6
O2-C3-N4	121.5
O2-C3-C9	116.5
N4-C3-C9	122.0
C3-N4-N5	118.6
N4-N5-C6	117.9
N5-C6-C7	117.6
N5-C6-N8	126.3
C7-C6-N8	116.1
C6-N8-C9	115.6
N8-C9-N10	123.5
N8-C9-C3	119.6
N10-C9-C3	117.0
C9-N10-C11	128.1

**C=C[C@@]12CCCC[C@H]1CCCC2**

bond	length (Å)
C1=C2	1.333
C2-C3	1.513
C3-C4	1.540
C4-C5	1.525
C5-C6	1.526
C6-C7	1.526
C7-C8	1.526
C8-C9	1.524
C9-C10	1.526
C10-C11	1.526
C11-C12	1.527
C8-C3	1.547
C12-C3	1.533
C1-H13	1.081
C1-H14	1.081
C2-H15	1.084
C4-H16	1.092
C4-H17	1.096
C5-H18	1.093
C5-H19	1.091
C6-H20	1.094
C6-H21	1.091
C7-H22	1.093
C7-H23	1.092
C8-H24	1.099
C9-H25	1.093
C9-H26	1.095
C10-H27	1.094
C10-H28	1.091
C11-H29	1.091
C11-H30	1.091
C12-H31	1.092
C12-H32	1.095

angle	value (degrees)
C1-C2-C3	126.7
C2-C3-C4	108.4
C2-C3-C8	111.0
C2-C3-C12	112.1
C4-C3-C8	108.1
C4-C3-C12	109.3
C8-C3-C12	107.9
C3-C4-C5	112.9
C4-C5-C6	110.9
C5-C6-C7	111.5
C6-C7-C8	111.3
C7-C8-C9	113.3
C7-C8-C3	112.7
C9-C8-C3	111.0

**CC(C)[C@H]1CC[C@H]([C@H]2CO2)C1=O**

bond	length (Å)
C1-C2	1.524
C2-C3	1.525
C2-C4	1.525
C4-C5	1.531
C5-C6	1.532
C6-C7	1.534
C7-C8	1.503
C8-C9	1.461
C9-O10	1.438
C7-C11	1.531
C11=O12	1.208
C11-C4	1.519
O10-C8	1.430
C1-H13	1.091
C1-H14	1.090
C1-H15	1.090
C2-H16	1.093
C3-H17	1.089
C3-H18	1.090
C3-H19	1.091
C4-H20	1.099
C5-H21	1.088
C5-H22	1.092
C6-H23	1.092
C6-H24	1.088
C7-H25	1.095
C8-H26	1.086
C9-H27	1.080
C9-H28	1.082

angle	value (degrees)
C1-C2-C3	110.7
C1-C2-C4	110.8
C3-C2-C4	112.6
C2-C4-C5	118.9
C2-C4-C11	113.9
C5-C4-C11	103.0
C4-C5-C6	103.3
C5-C6-C7	104.6
C6-C7-C8	112.6
C6-C7-C11	103.9
C8-C7-C11	114.5
C7-C8-C9	124.6
C7-C8-O10	115.3
C9-C8-O10	59.6